Computed bond dissociation enthalpies of OCc1cccc2cc(-c3ccccc3)[nH]c12 (gas phase, 298.15 K, ±3 kJ/mol)

| bond | radicals formed | bond dissociation enthalpy (kJ/mol) |
| --- | --- | --- |
| C-O | [OH] + [CH2]c1cccc2cc(-c3ccccc3)[nH]c12 | 346.3 |
| C-C | [CH2]O + [c]1cccc2cc(-c3ccccc3)[nH]c12 | 430.4 |
| C-C | OCc1cccc2c[c][nH]c12 + [c]1ccccc1 | 527.3 |
| O-H | [O]Cc1cccc2cc(-c3ccccc3)[nH]c12 + [H] | 439.1 |
| C-H | O[CH]c1cccc2cc(-c3ccccc3)[nH]c12 + [H] | 348.6 |
| C-H | OCc1[c]ccc2cc(-c3ccccc3)[nH]c12 + [H] | 473.2 |
| C-H | OCc1c[c]cc2cc(-c3ccccc3)[nH]c12 + [H] | 472.9 |
| C-H | OCc1cc[c]c2cc(-c3ccccc3)[nH]c12 + [H] | 473.6 |
| C-H | OCc1cccc2[c]c(-c3ccccc3)[nH]c12 + [H] | 498.6 |
| C-H | OCc1cccc2cc(-c3[c]cccc3)[nH]c12 + [H] | 467.4 |
| C-H | OCc1cccc2cc(-c3c[c]ccc3)[nH]c12 + [H] | 471.2 |
| C-H | OCc1cccc2cc(-c3cc[c]cc3)[nH]c12 + [H] | 473.0 |
| N-H | OCc1cccc2c1[N]C(c1ccccc1)=C2 + [H] | 387.6 |